## Computed conformers (isolated molecules, atoms numbered as in the SMILES, hydrogens last, from a machine-learned potential, ±0.1 kcal/mol)

### CP(C)N[C@](c1ccnnc1)([N+](=O)[O-])C(F)(F)F

conformer,shape,ΔE (kcal/mol)
1,C1-P2-N4-C5 -137°; P2-N4-C5-C6 47°; N4-C5-C6-C7 -132°; N4-C5-N12-O13 -167°; N4-C5-C15-F16 66°,0.00
2,C1-P2-N4-C5 -114°; P2-N4-C5-C6 -45°; N4-C5-C6-C7 128°; N4-C5-N12-O13 -22°; N4-C5-C15-F16 174°,1.90
3,C1-P2-N4-C5 -145°; P2-N4-C5-C6 64°; N4-C5-C6-C7 -171°; N4-C5-N12-O13 143°; N4-C5-C15-F16 -73°,1.94
4,C1-P2-N4-C5 149°; P2-N4-C5-C6 -46°; N4-C5-C6-C7 -51°; N4-C5-N12-O13 -22°; N4-C5-C15-F16 -66°,2.59

### CC(O)(O)S

conformer,shape,ΔE (kcal/mol)
1,C1-C2-O3-H9 -176°; C1-C2-O4-H10 -57°; C1-C2-S5-H11 63°,0.00
2,C1-C2-O3-H9 179°; C1-C2-O4-H10 -53°; C1-C2-S5-H11 -84°,0.56
3,C1-C2-O3-H9 -81°; C1-C2-O4-H10 -164°; C1-C2-S5-H11 -179°,1.11
4,C1-C2-O3-H9 53°; C1-C2-O4-H10 -50°; C1-C2-S5-H11 179°,5.76

### C#C[C@H]1CCC[C@H](C)[C@H]1SC

conformer,shape,ΔE (kcal/mol)
1,C7-C9-S10-C11 177°; C2 on C3 axial; C8 on C7 equatorial; S10 on C9 equatorial,0.00
2,C7-C9-S10-C11 -98°; C2 on C3 axial; C8 on C7 equatorial; S10 on C9 equatorial,0.15
3,C7-C9-S10-C11 -138°; C2 on C3 equatorial; C8 on C7 axial; S10 on C9 axial,1.38
4,C7-C9-S10-C11 36°; C2 on C3 equatorial; C8 on C7 axial; S10 on C9 axial,6.13
5,C7-C9-S10-C11 179°,6.71

### C#C[C@H]1CCC[C@@H](C)[C@H]1SC

conformer,shape,ΔE (kcal/mol)
1,C7-C9-S10-C11 -135°; C2 on C3 equatorial; C8 on C7 equatorial; S10 on C9 axial,0.00
2,C7-C9-S10-C11 -169°; C2 on C3 axial; C8 on C7 axial; S10 on C9 equatorial,2.42
3,C7-C9-S10-C11 -63°; C2 on C3 axial; C8 on C7 axial; S10 on C9 equatorial,2.45
4,C7-C9-S10-C11 92°; C2 on C3 equatorial; C8 on C7 equatorial; S10 on C9 axial,4.63
5,C7-C9-S10-C11 88°; C2 on C3 axial; C8 on C7 axial; S10 on C9 equatorial,4.93

### C#C[C@H]1CCC[C@@H](C)[C@@H]1SC

conformer,shape,ΔE (kcal/mol)
1,C7-C9-S10-C11 134°; C2 on C3 equatorial; C8 on C7 equatorial; S10 on C9 equatorial,0.00
2,C7-C9-S10-C11 -68°; C2 on C3 equatorial; C8 on C7 equatorial; S10 on C9 equatorial,0.30
3,C7-C9-S10-C11 159°; C2 on C3 axial; C8 on C7 axial; S10 on C9 axial,1.88
4,C7-C9-S10-C11 162°,3.51
5,C7-C9-S10-C11 -70°,5.16

### NS(=O)(=O)Cc1cccs1

conformer,shape,ΔE (kcal/mol)
1,H11-N1-S2-O3 -11°; N1-S2-C5-C6 -59°; S2-C5-C6-C7 -72°,0.00
2,H11-N1-S2-O3 177°; N1-S2-C5-C6 -53°; S2-C5-C6-C7 -68°,0.16
3,H11-N1-S2-O3 -177°; N1-S2-C5-C6 54°; S2-C5-C6-C7 -107°,0.60
4,H11-N1-S2-O3 -5°; N1-S2-C5-C6 -180°; S2-C5-C6-C7 -76°,0.89